## Calculated conformers of CC(=O)Nc1cccc(NC(=O)CS)c1 (isolated molecules, atoms numbered as in the SMILES, hydrogens last, ±0.4 kJ/mol)

conformer	shape	energy above the lowest (kJ/mol)
1	C1-C2-N4-C5 177°; C2-N4-C5-C6 1°; C8-C9-N10-C11 180°; C9-N10-C11-O12 1°; N10-C11-C13-S14 -15°	0.0
2	C1-C2-N4-C5 178°; C2-N4-C5-C6 179°; C8-C9-N10-C11 -2°; C9-N10-C11-O12 0°; N10-C11-C13-S14 17°	0.8
3	C1-C2-N4-C5 -178°; C2-N4-C5-C6 176°; C8-C9-N10-C11 2°; C9-N10-C11-O12 -4°; N10-C11-C13-S14 -96°	7.8
4	C1-C2-N4-C5 177°; C2-N4-C5-C6 -178°; C8-C9-N10-C11 4°; C9-N10-C11-O12 -4°; N10-C11-C13-S14 -86°	7.8